Bond dissociation enthalpies (computed, isolated molecules, 298.15 K, machine-learned potential, ±0.5 kcal/mol):

**CCNC(=O)NC(=O)O**

bond	radicals formed	bond dissociation enthalpy (kcal/mol)
C-C	[CH3] (methyl radical) + [CH2]NC(=O)NC(=O)O	84.1
C-N	[CH2]C (ethyl radical) + [NH]C(=O)NC(=O)O	97.6
C-N	CC[NH] + O=[C]NC(=O)O	103.0
C-N	CCN[C]=O + [NH]C(=O)O	105.4
C-N	CCNC([NH])=O + O=[C]O	106.4
C-O	CCNC(=O)N[C]=O + [OH] (hydroxyl radical)	110.5
C-H	[CH2]CNC(=O)NC(=O)O + [H] (hydrogen atom)	102.6
C-H	C[CH]NC(=O)NC(=O)O + [H] (hydrogen atom)	93.3
N-H	CC[N]C(=O)NC(=O)O + [H] (hydrogen atom)	107.6
N-H	CCNC(=O)[N]C(=O)O + [H] (hydrogen atom)	115.5
O-H	CCNC(=O)NC([O])=O + [H] (hydrogen atom)	113.0

**CCNC(=O)NC(C)C**

bond	radicals formed	bond dissociation enthalpy (kcal/mol)
C-C	[CH3] (methyl radical) + [CH2]NC(=O)NC(C)C	83.5
C-N	[CH2]C (ethyl radical) + CC(C)NC([NH])=O	89.8
C-N	CC[NH] + CC(C)N[C]=O	93.4
C-N	CCN[C]=O + CC(C)[NH]	94.3
C-N	CCNC([NH])=O + C[CH]C (isopropyl radical)	90.2
C-C	C[CH]NC(=O)NCC + [CH3] (methyl radical)	83.6
C-H	[CH2]CNC(=O)NC(C)C + [H] (hydrogen atom)	102.2
C-H	C[CH]NC(=O)NC(C)C + [H] (hydrogen atom)	93.0
N-H	CC[N]C(=O)NC(C)C + [H] (hydrogen atom)	101.1
N-H	CCNC(=O)[N]C(C)C + [H] (hydrogen atom)	101.6
C-H	CCNC(=O)N[C](C)C + [H] (hydrogen atom)	94.6
C-H	[CH2]C(C)NC(=O)NCC + [H] (hydrogen atom)	102.0

**CCNC(=O)NCC#N**

bond	radicals formed	bond dissociation enthalpy (kcal/mol)
C-C	[CH3] (methyl radical) + [CH2]NC(=O)NCC#N	84.2
C-N	[CH2]C (ethyl radical) + N#CCNC([NH])=O	91.9
C-N	CC[NH] + N#CCN[C]=O	95.8
C-N	CCN[C]=O + N#CC[NH]	94.1
C-N	CCNC([NH])=O + [CH2]C#N	79.9
C-C	[CH2]NC(=O)NCC + [C]#N	110.6
C-H	[CH2]CNC(=O)NCC#N + [H] (hydrogen atom)	102.0
C-H	C[CH]NC(=O)NCC#N + [H] (hydrogen atom)	93.2
N-H	CC[N]C(=O)NCC#N + [H] (hydrogen atom)	103.1
N-H	CCNC(=O)[N]CC#N + [H] (hydrogen atom)	101.7
C-H	CCNC(=O)N[CH]C#N + [H] (hydrogen atom)	84.1

**CCNC(=O)NCC(C)=O**

bond	radicals formed	bond dissociation enthalpy (kcal/mol)
C-C	[CH3] (methyl radical) + [CH2]NC(=O)NCC(C)=O	83.4
C-N	[CH2]C (ethyl radical) + CC(=O)CNC([NH])=O	90.6
C-N	CC[NH] + CC(=O)CN[C]=O	94.2
C-N	CCN[C]=O + CC(=O)C[NH]	94.6
C-N	CCNC([NH])=O + [CH2]C(C)=O	85.7
C-C	[CH2]NC(=O)NCC + C[C]=O (acetyl radical)	78.2
C-C	CCNC(=O)NC[C]=O + [CH3] (methyl radical)	86.2
C-H	[CH2]CNC(=O)NCC(C)=O + [H] (hydrogen atom)	101.8
C-H	C[CH]NC(=O)NCC(C)=O + [H] (hydrogen atom)	93.1
N-H	CC[N]C(=O)NCC(C)=O + [H] (hydrogen atom)	101.8
N-H	CCNC(=O)[N]CC(C)=O + [H] (hydrogen atom)	103.1
C-H	CCNC(=O)N[CH]C(C)=O + [H] (hydrogen atom)	79.3
C-H	[CH2]C(=O)CNC(=O)NCC + [H] (hydrogen atom)	96.3

**CCNC(=O)NCCO**

bond	radicals formed	bond dissociation enthalpy (kcal/mol)
C-C	[CH3] (methyl radical) + [CH2]NC(=O)NCCO	83.9
C-N	[CH2]C (ethyl radical) + [NH]C(=O)NCCO	91.3
C-N	CC[NH] + O=[C]NCCO	94.9
C-N	CCN[C]=O + [NH]CCO	94.2
C-N	CCNC([NH])=O + [CH2]CO	92.7
C-C	[CH2]NC(=O)NCC + [CH2]O	82.5
C-O	[CH2]CNC(=O)NCC + [OH] (hydroxyl radical)	96.9
C-H	[CH2]CNC(=O)NCCO + [H] (hydrogen atom)	102.3
C-H	C[CH]NC(=O)NCCO + [H] (hydrogen atom)	93.8
N-H	CC[N]C(=O)NCCO + [H] (hydrogen atom)	101.6
N-H	CCNC(=O)[N]CCO + [H] (hydrogen atom)	101.6
C-H	CCNC(=O)N[CH]CO + [H] (hydrogen atom)	94.1
C-H	CCNC(=O)NC[CH]O + [H] (hydrogen atom)	93.3
O-H	CCNC(=O)NCC[O] + [H] (hydrogen atom)	106.0

**CCNC(=O)NCCl**

bond	radicals formed	bond dissociation enthalpy (kcal/mol)
C-C	[CH3] (methyl radical) + [CH2]NC(=O)NCCl	84.4
C-N	[CH2]C (ethyl radical) + [NH]C(=O)NCCl	92.0
C-N	CC[NH] + O=[C]NCCl	96.1
C-N	CCN[C]=O + [NH]CCl	94.2
C-N	CCNC([NH])=O + [CH2]Cl	90.0
C-Cl	[CH2]NC(=O)NCC + [Cl] (chlorine atom)	79.2
C-H	[CH2]CNC(=O)NCCl + [H] (hydrogen atom)	102.2
C-H	C[CH]NC(=O)NCCl + [H] (hydrogen atom)	93.9
N-H	CC[N]C(=O)NCCl + [H] (hydrogen atom)	103.2
N-H	CCNC(=O)[N]CCl + [H] (hydrogen atom)	104.4
C-H	CCNC(=O)N[CH]Cl + [H] (hydrogen atom)	95.8